# Computed conformers of COc1ccc([C@@H](O)[C@H](O)CP(C)C)cc1 (gas phase, atoms numbered as in the SMILES, hydrogens last, ±0.4 kJ/mol)

{"conformer": "1", "shape": "C1-O2-C3-C4 1°; C5-C6-C7-O8 136°; C6-C7-O8-H23 166°; C6-C7-C9-O10 -175°; C7-C9-O10-H25 -174°; hydrogen bond O8-H···O10 2.13 Å", "energy_above_the_lowest_kj_per_mol": 0.0}
{"conformer": "2", "shape": "C1-O2-C3-C4 -179°; C5-C6-C7-O8 -46°; C6-C7-O8-H23 -58°; C6-C7-C9-O10 -177°; C7-C9-O10-H25 48°; hydrogen bond O10-H···O8 2.16 Å", "energy_above_the_lowest_kj_per_mol": 1.1}
{"conformer": "3", "shape": "C1-O2-C3-C4 180°; C5-C6-C7-O8 -45°; C6-C7-O8-H23 166°; C6-C7-C9-O10 -176°; C7-C9-O10-H25 160°; hydrogen bond O8-H···O10 2.15 Å", "energy_above_the_lowest_kj_per_mol": 5.3}
{"conformer": "4", "shape": "C1-O2-C3-C4 -1°; C5-C6-C7-O8 -18°; C6-C7-O8-H23 -171°; C6-C7-C9-O10 -78°; C7-C9-O10-H25 -22°; hydrogen bond O10-H···O8 2.06 Å", "energy_above_the_lowest_kj_per_mol": 8.2}
{"conformer": "5", "shape": "C1-O2-C3-C4 -1°; C5-C6-C7-O8 -48°; C6-C7-O8-H23 -58°; C6-C7-C9-O10 -175°; C7-C9-O10-H25 49°; hydrogen bond O10-H···O8 2.17 Å", "energy_above_the_lowest_kj_per_mol": 8.3}